Calculated bond strengths (gas phase, 298.15 K, some bonds left out, ±0.02 eV)

CC1CCC(F)SC1:

{"bond": "C-C", "radicals_formed": "methyl radical ([CH3]) + FC1CC[CH]CS1", "bond_dissociation_enthalpy_ev": 3.847}
{"bond": "C-F", "radicals_formed": "CC1CC[CH]SC1 + fluorine atom ([F])", "bond_dissociation_enthalpy_ev": 4.681}
{"bond": "C-H", "radicals_formed": "[CH2]C1CCC(F)SC1 + hydrogen atom ([H])", "bond_dissociation_enthalpy_ev": 4.424}
{"bond": "C-H", "radicals_formed": "C[C]1CCC(F)SC1 + hydrogen atom ([H])", "bond_dissociation_enthalpy_ev": 4.188}
{"bond": "C-H", "radicals_formed": "CC1[CH]CC(F)SC1 + hydrogen atom ([H])", "bond_dissociation_enthalpy_ev": 4.329}
{"bond": "C-H", "radicals_formed": "CC1C[CH]C(F)SC1 + hydrogen atom ([H])", "bond_dissociation_enthalpy_ev": 4.299}
{"bond": "C-H", "radicals_formed": "CC1CC[C](F)SC1 + hydrogen atom ([H])", "bond_dissociation_enthalpy_ev": 4.178}
{"bond": "C-H", "radicals_formed": "CC1[CH]SC(F)CC1 + hydrogen atom ([H])", "bond_dissociation_enthalpy_ev": 4.154}

CC1CCC(N(C)C(=O)C(Nc2snnc2Br)c2nnco2)S1:

{"bond": "C-C", "radicals_formed": "methyl radical ([CH3]) + CN(C(=O)C(Nc1snnc1Br)c1nnco1)C1CC[CH]S1", "bond_dissociation_enthalpy_ev": 3.567}
{"bond": "C-N", "radicals_formed": "CC1CC[CH]S1 + C[N]C(=O)C(Nc1snnc1Br)c1nnco1", "bond_dissociation_enthalpy_ev": 3.656}
{"bond": "C-N", "radicals_formed": "CC1CCC([N]C(=O)C(Nc2snnc2Br)c2nnco2)S1 + methyl radical ([CH3])", "bond_dissociation_enthalpy_ev": 3.662}
{"bond": "C-N", "radicals_formed": "C[N]C1CCC(C)S1 + O=[C]C(Nc1snnc1Br)c1nnco1", "bond_dissociation_enthalpy_ev": 4.032}
{"bond": "C-C", "radicals_formed": "CC1CCC(N(C)[C]=O)S1 + Brc1nnsc1N[CH]c1nnco1", "bond_dissociation_enthalpy_ev": 2.853}
{"bond": "C-N", "radicals_formed": "CC1CCC(N(C)C(=O)[CH]c2nnco2)S1 + [NH]c1snnc1Br", "bond_dissociation_enthalpy_ev": 2.645}
{"bond": "C-N", "radicals_formed": "CC1CCC(N(C)C(=O)C([NH])c2nnco2)S1 + Brc1[c]snn1", "bond_dissociation_enthalpy_ev": 4.749}
{"bond": "C-Br", "radicals_formed": "CC1CCC(N(C)C(=O)C(Nc2[c]nns2)c2nnco2)S1 + bromine atom ([Br])", "bond_dissociation_enthalpy_ev": 3.638}
{"bond": "C-C", "radicals_formed": "CC1CCC(N(C)C(=O)[CH]Nc2snnc2Br)S1 + [c]1nnco1", "bond_dissociation_enthalpy_ev": 4.034}
{"bond": "C-H", "radicals_formed": "[CH2]C1CCC(N(C)C(=O)C(Nc2snnc2Br)c2nnco2)S1 + hydrogen atom ([H])", "bond_dissociation_enthalpy_ev": 4.348}
{"bond": "C-H", "radicals_formed": "C[C]1CCC(N(C)C(=O)C(Nc2snnc2Br)c2nnco2)S1 + hydrogen atom ([H])", "bond_dissociation_enthalpy_ev": 3.937}
{"bond": "C-H", "radicals_formed": "CC1[CH]CC(N(C)C(=O)C(Nc2snnc2Br)c2nnco2)S1 + hydrogen atom ([H])", "bond_dissociation_enthalpy_ev": 4.325}
{"bond": "C-H", "radicals_formed": "CC1C[CH]C(N(C)C(=O)C(Nc2snnc2Br)c2nnco2)S1 + hydrogen atom ([H])", "bond_dissociation_enthalpy_ev": 4.216}
{"bond": "C-H", "radicals_formed": "CC1CC[C](N(C)C(=O)C(Nc2snnc2Br)c2nnco2)S1 + hydrogen atom ([H])", "bond_dissociation_enthalpy_ev": 3.796}
{"bond": "C-H", "radicals_formed": "[CH2]N(C(=O)C(Nc1snnc1Br)c1nnco1)C1CCC(C)S1 + hydrogen atom ([H])", "bond_dissociation_enthalpy_ev": 4.081}
{"bond": "C-H", "radicals_formed": "CC1CCC(N(C)C(=O)[C](Nc2snnc2Br)c2nnco2)S1 + hydrogen atom ([H])", "bond_dissociation_enthalpy_ev": 3.527}
{"bond": "N-H", "radicals_formed": "CC1CCC(N(C)C(=O)C([N]c2snnc2Br)c2nnco2)S1 + hydrogen atom ([H])", "bond_dissociation_enthalpy_ev": 3.826}
{"bond": "C-H", "radicals_formed": "CC1CCC(N(C)C(=O)C(Nc2snnc2Br)c2nn[c]o2)S1 + hydrogen atom ([H])", "bond_dissociation_enthalpy_ev": 5.277}

CC1CCC(N)(O)O1:

{"bond": "C-C", "radicals_formed": "methyl radical ([CH3]) + NC1(O)CC[CH]O1", "bond_dissociation_enthalpy_ev": 3.784}
{"bond": "C-N", "radicals_formed": "CC1CC[C](O)O1 + amino radical ([NH2])", "bond_dissociation_enthalpy_ev": 3.966}
{"bond": "C-O", "radicals_formed": "CC1CC[C](N)O1 + hydroxyl radical ([OH])", "bond_dissociation_enthalpy_ev": 4.350}
{"bond": "C-H", "radicals_formed": "[CH2]C1CCC(N)(O)O1 + hydrogen atom ([H])", "bond_dissociation_enthalpy_ev": 4.467}
{"bond": "C-H", "radicals_formed": "C[C]1CCC(N)(O)O1 + hydrogen atom ([H])", "bond_dissociation_enthalpy_ev": 4.059}
{"bond": "C-H", "radicals_formed": "CC1[CH]CC(N)(O)O1 + hydrogen atom ([H])", "bond_dissociation_enthalpy_ev": 4.304}
{"bond": "C-H", "radicals_formed": "CC1C[CH]C(N)(O)O1 + hydrogen atom ([H])", "bond_dissociation_enthalpy_ev": 4.309}
{"bond": "N-H", "radicals_formed": "CC1CCC([NH])(O)O1 + hydrogen atom ([H])", "bond_dissociation_enthalpy_ev": 4.528}
{"bond": "O-H", "radicals_formed": "CC1CCC(N)([O])O1 + hydrogen atom ([H])", "bond_dissociation_enthalpy_ev": 4.604}

CC1CCC(N)SC1:

{"bond": "C-C", "radicals_formed": "methyl radical ([CH3]) + NC1CC[CH]CS1", "bond_dissociation_enthalpy_ev": 3.840}
{"bond": "C-N", "radicals_formed": "CC1CC[CH]SC1 + amino radical ([NH2])", "bond_dissociation_enthalpy_ev": 3.540}
{"bond": "C-H", "radicals_formed": "[CH2]C1CCC(N)SC1 + hydrogen atom ([H])", "bond_dissociation_enthalpy_ev": 4.415}
{"bond": "C-H", "radicals_formed": "C[C]1CCC(N)SC1 + hydrogen atom ([H])", "bond_dissociation_enthalpy_ev": 4.185}
{"bond": "C-H", "radicals_formed": "CC1[CH]CC(N)SC1 + hydrogen atom ([H])", "bond_dissociation_enthalpy_ev": 4.301}
{"bond": "C-H", "radicals_formed": "CC1C[CH]C(N)SC1 + hydrogen atom ([H])", "bond_dissociation_enthalpy_ev": 4.274}
{"bond": "C-H", "radicals_formed": "CC1CC[C](N)SC1 + hydrogen atom ([H])", "bond_dissociation_enthalpy_ev": 3.902}
{"bond": "N-H", "radicals_formed": "CC1CCC([NH])SC1 + hydrogen atom ([H])", "bond_dissociation_enthalpy_ev": 4.332}
{"bond": "C-H", "radicals_formed": "CC1[CH]SC(N)CC1 + hydrogen atom ([H])", "bond_dissociation_enthalpy_ev": 4.098}

CC1CCC(NC(=O)Nc2ccccc2)CC1S(N)(=O)=O:

{"bond": "C-C", "radicals_formed": "methyl radical ([CH3]) + NS(=O)(=O)C1[CH]CCC(NC(=O)Nc2ccccc2)C1", "bond_dissociation_enthalpy_ev": 3.877}
{"bond": "C-N", "radicals_formed": "CC1CC[CH]CC1S(N)(=O)=O + [NH]C(=O)Nc1ccccc1", "bond_dissociation_enthalpy_ev": 3.975}
{"bond": "C-N", "radicals_formed": "CC1CCC([NH])CC1S(N)(=O)=O + O=[C]Nc1ccccc1", "bond_dissociation_enthalpy_ev": 4.126}
{"bond": "C-N", "radicals_formed": "CC1CCC(N[C]=O)CC1S(N)(=O)=O + [NH]c1ccccc1", "bond_dissociation_enthalpy_ev": 3.536}
{"bond": "C-N", "radicals_formed": "CC1CCC(NC([NH])=O)CC1S(N)(=O)=O + phenyl radical ([c]1ccccc1)", "bond_dissociation_enthalpy_ev": 4.588}
{"bond": "C-S", "radicals_formed": "CC1[CH]CC(NC(=O)Nc2ccccc2)CC1 + N[S](=O)=O", "bond_dissociation_enthalpy_ev": 3.240}
{"bond": "N-S", "radicals_formed": "CC1CCC(NC(=O)Nc2ccccc2)CC1[S](=O)=O + amino radical ([NH2])", "bond_dissociation_enthalpy_ev": 3.308}
{"bond": "C-H", "radicals_formed": "[CH2]C1CCC(NC(=O)Nc2ccccc2)CC1S(N)(=O)=O + hydrogen atom ([H])", "bond_dissociation_enthalpy_ev": 4.456}
{"bond": "C-H", "radicals_formed": "C[C]1CCC(NC(=O)Nc2ccccc2)CC1S(N)(=O)=O + hydrogen atom ([H])", "bond_dissociation_enthalpy_ev": 4.067}
{"bond": "C-H", "radicals_formed": "CC1[CH]CC(NC(=O)Nc2ccccc2)CC1S(N)(=O)=O + hydrogen atom ([H])", "bond_dissociation_enthalpy_ev": 4.334}
{"bond": "C-H", "radicals_formed": "CC1C[CH]C(NC(=O)Nc2ccccc2)CC1S(N)(=O)=O + hydrogen atom ([H])", "bond_dissociation_enthalpy_ev": 4.327}
{"bond": "C-H", "radicals_formed": "CC1CC[C](NC(=O)Nc2ccccc2)CC1S(N)(=O)=O + hydrogen atom ([H])", "bond_dissociation_enthalpy_ev": 4.148}
{"bond": "N-H", "radicals_formed": "CC1CCC([N]C(=O)Nc2ccccc2)CC1S(N)(=O)=O + hydrogen atom ([H])", "bond_dissociation_enthalpy_ev": 4.373}
{"bond": "N-H", "radicals_formed": "CC1CCC(NC(=O)[N]c2ccccc2)CC1S(N)(=O)=O + hydrogen atom ([H])", "bond_dissociation_enthalpy_ev": 4.002}
{"bond": "C-H", "radicals_formed": "CC1CCC(NC(=O)Nc2[c]cccc2)CC1S(N)(=O)=O + hydrogen atom ([H])", "bond_dissociation_enthalpy_ev": 4.912}
{"bond": "C-H", "radicals_formed": "CC1CCC(NC(=O)Nc2c[c]ccc2)CC1S(N)(=O)=O + hydrogen atom ([H])", "bond_dissociation_enthalpy_ev": 4.887}
{"bond": "C-H", "radicals_formed": "CC1CCC(NC(=O)Nc2cc[c]cc2)CC1S(N)(=O)=O + hydrogen atom ([H])", "bond_dissociation_enthalpy_ev": 4.949}
{"bond": "C-H", "radicals_formed": "CC1CCC(NC(=O)Nc2ccccc2)[CH]C1S(N)(=O)=O + hydrogen atom ([H])", "bond_dissociation_enthalpy_ev": 4.317}
{"bond": "C-H", "radicals_formed": "CC1CCC(NC(=O)Nc2ccccc2)C[C]1S(N)(=O)=O + hydrogen atom ([H])", "bond_dissociation_enthalpy_ev": 4.224}
{"bond": "N-H", "radicals_formed": "CC1CCC(NC(=O)Nc2ccccc2)CC1S([NH])(=O)=O + hydrogen atom ([H])", "bond_dissociation_enthalpy_ev": 4.629}

CC1CCC(NO)C([N+](=O)[O-])CC1:

{"bond": "C-C", "radicals_formed": "methyl radical ([CH3]) + O=[N+]([O-])C1CC[CH]CCC1NO", "bond_dissociation_enthalpy_ev": 3.772}
{"bond": "C-N", "radicals_formed": "CC1CC[CH]C([N+](=O)[O-])CC1 + [NH]O", "bond_dissociation_enthalpy_ev": 2.971}
{"bond": "N-O", "radicals_formed": "CC1CCC([NH])C([N+](=O)[O-])CC1 + hydroxyl radical ([OH])", "bond_dissociation_enthalpy_ev": 2.798}
{"bond": "C-H", "radicals_formed": "[CH2]C1CCC(NO)C([N+](=O)[O-])CC1 + hydrogen atom ([H])", "bond_dissociation_enthalpy_ev": 4.418}
{"bond": "C-H", "radicals_formed": "C[C]1CCC(NO)C([N+](=O)[O-])CC1 + hydrogen atom ([H])", "bond_dissociation_enthalpy_ev": 4.136}
{"bond": "C-H", "radicals_formed": "CC1[CH]CC(NO)C([N+](=O)[O-])CC1 + hydrogen atom ([H])", "bond_dissociation_enthalpy_ev": 4.204}
{"bond": "C-H", "radicals_formed": "CC1C[CH]C(NO)C([N+](=O)[O-])CC1 + hydrogen atom ([H])", "bond_dissociation_enthalpy_ev": 4.208}
{"bond": "C-H", "radicals_formed": "CC1CC[C](NO)C([N+](=O)[O-])CC1 + hydrogen atom ([H])", "bond_dissociation_enthalpy_ev": 3.874}
{"bond": "N-H", "radicals_formed": "CC1CCC([N]O)C([N+](=O)[O-])CC1 + hydrogen atom ([H])", "bond_dissociation_enthalpy_ev": 3.596}
{"bond": "O-H", "radicals_formed": "CC1CCC(N[O])C([N+](=O)[O-])CC1 + hydrogen atom ([H])", "bond_dissociation_enthalpy_ev": 3.317}
{"bond": "C-H", "radicals_formed": "CC1CC[C]([N+](=O)[O-])C(NO)CC1 + hydrogen atom ([H])", "bond_dissociation_enthalpy_ev": 4.055}
{"bond": "C-H", "radicals_formed": "CC1C[CH]C([N+](=O)[O-])C(NO)CC1 + hydrogen atom ([H])", "bond_dissociation_enthalpy_ev": 4.225}
{"bond": "C-H", "radicals_formed": "CC1[CH]CC([N+](=O)[O-])C(NO)CC1 + hydrogen atom ([H])", "bond_dissociation_enthalpy_ev": 4.221}

CC1CCC(O)NC1S(C)(=O)=O:

{"bond": "C-C", "radicals_formed": "methyl radical ([CH3]) + CS(=O)(=O)C1[CH]CCC(O)N1", "bond_dissociation_enthalpy_ev": 3.768}
{"bond": "C-O", "radicals_formed": "CC1CC[CH]NC1S(C)(=O)=O + hydroxyl radical ([OH])", "bond_dissociation_enthalpy_ev": 4.160}
{"bond": "C-S", "radicals_formed": "CC1[CH]NC(O)CC1 + C[S](=O)=O", "bond_dissociation_enthalpy_ev": 2.818}
{"bond": "C-S", "radicals_formed": "CC1CCC(O)NC1[S](=O)=O + methyl radical ([CH3])", "bond_dissociation_enthalpy_ev": 2.861}
{"bond": "C-H", "radicals_formed": "[CH2]C1CCC(O)NC1S(C)(=O)=O + hydrogen atom ([H])", "bond_dissociation_enthalpy_ev": 4.393}
{"bond": "C-H", "radicals_formed": "C[C]1CCC(O)NC1S(C)(=O)=O + hydrogen atom ([H])", "bond_dissociation_enthalpy_ev": 4.162}
{"bond": "C-H", "radicals_formed": "CC1[CH]CC(O)NC1S(C)(=O)=O + hydrogen atom ([H])", "bond_dissociation_enthalpy_ev": 4.320}
{"bond": "C-H", "radicals_formed": "CC1C[CH]C(O)NC1S(C)(=O)=O + hydrogen atom ([H])", "bond_dissociation_enthalpy_ev": 4.285}
{"bond": "C-H", "radicals_formed": "CC1CC[C](O)NC1S(C)(=O)=O + hydrogen atom ([H])", "bond_dissociation_enthalpy_ev": 4.128}
{"bond": "O-H", "radicals_formed": "CC1CCC([O])NC1S(C)(=O)=O + hydrogen atom ([H])", "bond_dissociation_enthalpy_ev": 4.649}
{"bond": "N-H", "radicals_formed": "CC1CCC(O)[N]C1S(C)(=O)=O + hydrogen atom ([H])", "bond_dissociation_enthalpy_ev": 4.215}
{"bond": "C-H", "radicals_formed": "CC1CCC(O)N[C]1S(C)(=O)=O + hydrogen atom ([H])", "bond_dissociation_enthalpy_ev": 3.855}
{"bond": "C-H", "radicals_formed": "[CH2]S(=O)(=O)C1NC(O)CCC1C + hydrogen atom ([H])", "bond_dissociation_enthalpy_ev": 4.516}

CC1CCC(S)C1CO:

{"bond": "C-C", "radicals_formed": "methyl radical ([CH3]) + OCC1[CH]CCC1S", "bond_dissociation_enthalpy_ev": 3.775}
{"bond": "C-S", "radicals_formed": "CC1CC[CH]C1CO + sulfanyl radical ([SH])", "bond_dissociation_enthalpy_ev": 3.185}
{"bond": "C-C", "radicals_formed": "CC1[CH]C(S)CC1 + [CH2]O", "bond_dissociation_enthalpy_ev": 3.684}
{"bond": "C-O", "radicals_formed": "[CH2]C1C(C)CCC1S + hydroxyl radical ([OH])", "bond_dissociation_enthalpy_ev": 4.093}
{"bond": "C-H", "radicals_formed": "[CH2]C1CCC(S)C1CO + hydrogen atom ([H])", "bond_dissociation_enthalpy_ev": 4.406}
{"bond": "C-H", "radicals_formed": "C[C]1CCC(S)C1CO + hydrogen atom ([H])", "bond_dissociation_enthalpy_ev": 4.123}
{"bond": "C-H", "radicals_formed": "CC1[CH]CC(S)C1CO + hydrogen atom ([H])", "bond_dissociation_enthalpy_ev": 4.221}
{"bond": "C-H", "radicals_formed": "CC1C[CH]C(S)C1CO + hydrogen atom ([H])", "bond_dissociation_enthalpy_ev": 4.155}
{"bond": "C-H", "radicals_formed": "CC1CC[C](S)C1CO + hydrogen atom ([H])", "bond_dissociation_enthalpy_ev": 3.924}
{"bond": "S-H", "radicals_formed": "CC1CCC([S])C1CO + hydrogen atom ([H])", "bond_dissociation_enthalpy_ev": 3.799}
{"bond": "C-H", "radicals_formed": "CC1CCC(S)[C]1CO + hydrogen atom ([H])", "bond_dissociation_enthalpy_ev": 4.123}
{"bond": "C-H", "radicals_formed": "CC1CCC(S)C1[CH]O + hydrogen atom ([H])", "bond_dissociation_enthalpy_ev": 4.098}
{"bond": "O-H", "radicals_formed": "CC1CCC(S)C1C[O] + hydrogen atom ([H])", "bond_dissociation_enthalpy_ev": 4.554}